Distorted molecules, calculated positions (bohr) and forces (hartree/bohr, ±0.00018). Atoms in the order of the SMILES, hydrogens last

COC(CC(=O)O)(OC)c1ccc([N+](=O)[O-])cc1

Energy above the relaxed shape: 0.0363 hartree

Positions:
C1 0.355 0.013 -5.496
O2 0.031 -2.026 -3.776
C3 0.969 -1.554 -1.330
C4 0.518 -4.077 0.047
C5 1.448 -4.023 2.731
O6 3.613 -4.300 3.370
O7 -0.438 -3.613 4.390
O8 3.501 -0.820 -1.370
C9 5.224 -2.636 -2.354
C10 -0.477 0.566 -0.033
C11 0.746 2.319 1.498
C12 -0.631 4.171 2.750
C13 -3.228 4.230 2.435
N14 -4.692 6.185 3.753
O15 -6.974 6.233 3.398
O16 -3.683 7.463 4.969
C17 -4.496 2.512 0.918
C18 -3.096 0.670 -0.312
H19 -0.563 1.728 -4.814
H20 2.351 0.406 -5.815
H21 -0.522 -0.584 -7.251
H22 -1.497 -4.468 0.000
H23 1.513 -5.559 -0.970
H24 0.330 -3.565 6.045
H25 4.505 -3.476 -4.090
H26 6.951 -1.607 -2.758
H27 5.614 -4.100 -0.959
H28 2.773 2.231 1.704
H29 0.272 5.552 3.947
H30 -6.521 2.633 0.724
H31 -4.035 -0.686 -1.517

Forces:
C1 0.0005 0.0001 -0.0001
O2 0.0000 0.0002 -0.0004
C3 0.0000 0.0000 0.0003
C4 -0.0001 0.0002 -0.0001
C5 -0.0003 0.0000 -0.0001
O6 0.0000 0.0000 0.0001
O7 0.0001 0.0000 -0.0003
O8 -0.0001 -0.0001 0.0001
C9 0.0001 0.0000 0.0006
C10 -0.0001 -0.0002 -0.0003
C11 0.0009 -0.0003 0.0000
C12 -0.0022 0.0013 0.0005
C13 -0.0024 -0.0134 -0.0114
N14 -0.1303 -0.1739 -0.1628
O15 -0.0277 -0.0093 -0.0128
O16 0.1592 0.1973 0.1876
C17 0.0021 -0.0017 -0.0012
C18 -0.0004 0.0001 0.0001
H19 -0.0001 -0.0002 0.0001
H20 -0.0003 0.0000 0.0001
H21 -0.0001 0.0000 0.0001
H22 0.0001 0.0000 0.0000
H23 0.0001 -0.0001 0.0001
H24 0.0001 0.0000 0.0001
H25 -0.0002 -0.0001 -0.0004
H26 0.0003 0.0000 -0.0001
H27 -0.0001 0.0002 -0.0002
H28 0.0000 -0.0001 -0.0001
H29 0.0006 -0.0002 0.0000
H30 0.0001 0.0006 0.0004
H31 0.0002 -0.0002 -0.0001

C#CC[C@H](C)OC(=O)C[SiH3]

Energy above the relaxed shape: 0.0173 hartree

Positions:
C1 -4.870 -1.897 1.762
C2 -2.648 -2.178 2.341
C3 -0.020 -2.290 2.794
C4 1.412 0.222 2.601
C5 0.376 2.118 4.474
O6 1.098 1.239 0.221
C7 2.598 0.197 -1.651
O8 3.988 -1.490 -1.281
C9 1.858 1.327 -4.111
Si10 -1.083 0.041 -5.491
H11 -6.882 -1.757 1.370
H12 0.922 -3.660 1.459
H13 0.289 -3.076 4.785
H14 3.401 -0.098 3.061
H15 -1.624 2.506 4.117
H16 1.359 3.868 4.302
H17 0.554 1.576 6.459
H18 1.828 3.408 -4.012
H19 3.506 0.913 -5.501
H20 -1.140 -2.746 -5.348
H21 -3.339 1.013 -4.031
H22 -1.361 0.901 -8.104

Forces:
C1 0.0122 -0.0048 0.0073
C2 -0.0601 0.0127 -0.0208
C3 0.0490 -0.0341 0.0221
C4 -0.0089 -0.0105 0.0423
C5 -0.0132 0.0026 0.0051
O6 0.0133 0.0105 -0.0343
C7 -0.0511 0.0311 0.0060
O8 0.0340 -0.0302 0.0050
C9 0.0521 0.0094 -0.0314
Si10 -0.0267 0.0007 0.0105
H11 0.0181 -0.0011 0.0031
H12 -0.0112 0.0116 0.0140
H13 -0.0008 0.0095 -0.0256
H14 -0.0013 -0.0034 -0.0067
H15 0.0029 -0.0028 -0.0010
H16 0.0086 0.0143 -0.0040
H17 0.0016 -0.0077 -0.0050
H18 -0.0064 -0.0084 0.0034
H19 -0.0279 0.0029 0.0215
H20 0.0030 0.0012 -0.0012
H21 0.0101 -0.0039 -0.0060
H22 0.0026 0.0004 -0.0044